Calculated isomers (gas phase, 298.15 K, ±1 kJ/mol):

C7H9NO3

isomer: enthalpy above the lowest of these (kJ/mol)
N#C[C@H]1CCC[C@H](C(=O)O)O1: 0.0
N#C[C@H]1CCC[C@@H](C(=O)O)O1: 3.0

C17H25N

C[C@H](c1cccnc1)[C@H]1CCC[C@H]2CCCC[C@H]21: 0.0
C[C@H](c1cccnc1)[C@@H]1CCC[C@H]2CCCC[C@@H]21: 7.1
C[C@H](c1cccnc1)[C@@H]1CCC[C@H]2CCCC[C@H]21: 19.7
C[C@H](c1cccnc1)[C@H]1CCC[C@@H]2CCCC[C@H]21: 26.9